Interaction energies, computed (gas phase, molecules kept rigid in the shapes that they have in contact, zero with the same shapes far apart, ±0.1 kcal/mol)

C=C(C)N and chloromethane (CCl), N···Cl:

distance (Å)	energy (kcal/mol)
3.10	-2.3
3.30	-4.0
3.50	-4.4
3.70	-4.2
3.90	-3.7
4.20	-2.9
4.50	-2.2
5.00	-1.4
5.50	-0.9
6.50	-0.4
7.50	-0.2
9.50	-0.1

O=CCCCl and tetrahydrofuran (C1CCOC1), C···O:

distance (Å)	energy (kcal/mol)
2.43	-3.1
2.63	-5.5
2.83	-6.0
3.03	-5.7
3.23	-5.1
3.53	-4.0
3.83	-3.1
4.33	-2.0
4.83	-1.3
5.83	-0.7
6.83	-0.4
8.83	-0.2

[SiH4] and cyclopentadiene (C1=CCC=C1), Si···C:

distance (Å)	energy (kcal/mol)
3.14	-1.2
3.34	-2.2
3.54	-2.5
3.74	-2.3
3.94	-2.0
4.24	-1.5
4.54	-1.1
5.04	-0.6
5.54	-0.4
6.54	-0.1
7.54	-0.1
9.54	0.0